# Heats of reaction, calculated (gas phase, 298.15 K, ±0.7 kcal/mol)

| reaction | ΔH (kcal/mol) | Gibbs energy of reaction (kcal/mol) |
| --- | --- | --- |
| COC(=O)C1c2onnc2SC1N + OO → COC(=O)C1c2onnc2S(=O)C1N + O | -49.3 | -48.8 |
| COC(=O)C1c2onnc2SC1N + ClCl → COC(=O)C1c2onnc2SC1(N)Cl + Cl | -27.0 | -26.3 |
| C=Cc1cccnc1C(F)(F)F + Br → CC(Br)c1cccnc1C(F)(F)F | -16.2 | -5.3 |
| C=Cc1cccnc1C(F)(F)F + C → C=Cc1cccnc1C + FC(F)F | 0.9 | -1.2 |
| NC(=O)CC(O)C[N+](=O)[O-] + 3 [H][H] → NCC(O)CC(N)=O + 2 O | -104.3 | -101.0 |
| NC(=O)CC(O)C[N+](=O)[O-] + C → CCC(N)=O + O=[N+]([O-])CCO | 8.7 | 4.9 |
| CS(=O)C(C=O)C=C[SiH3] + CN → CN=CC(C=C[SiH3])S(C)=O + O | -6.8 | -5.5 |
| CS(=O)C(C=O)C=C[SiH3] + [H][H] → CS(=O)C(C=C[SiH3])CO | -21.8 | -12.4 |
| COC(=O)CSCS + OO → COC(=O)CS(=O)CS + O | -52.0 | -50.6 |
| COC(=O)CSCS + C → CCSCS + COC=O | 8.4 | 5.8 |
| C=CC=C(C(=O)CC=C)C1CO1 + CO → C=CC=C(C1CO1)C(O)(CC=C)OC | -8.1 | 5.9 |
| C=CC=C(C(=O)CC=C)C1CO1 + Br → C=CCC(=O)C(Br)(CC=C)C1CO1 | -8.3 | 3.1 |
| CC(=O)C(N)(O)Cc1ccncc1 + C → CC(=O)C(N)O + CCc1ccncc1 | 7.2 | 3.9 |
| CC(=O)C(N)(O)Cc1ccncc1 + C → CC(C)=O + NC(O)Cc1ccncc1 | 6.2 | 3.3 |
| O=NCCCCl + ClCl → O=NCCC(Cl)Cl + Cl | -26.7 | -26.3 |
| O=NCCCCl + ClCl → O=NC(Cl)CCCl + Cl | -28.1 | -27.7 |
| CC(C)COc1csc(CN)c1C(N)=O + ClCl → CC(C)C(Cl)Oc1csc(CN)c1C(N)=O + Cl | -31.3 | -30.3 |
| CC(C)COc1csc(CN)c1C(N)=O + O[N+](=O)[O-] → CC(C)COc1c([N+](=O)[O-])sc(CN)c1C(N)=O + O | -21.2 | -19.1 |
| O=[N+]([O-])c1ccc(C=CCS)cc1 + O[N+](=O)[O-] → O=[N+]([O-])c1ccc(C=CCS)cc1[N+](=O)[O-] + O | -19.0 | -17.4 |
| O=[N+]([O-])c1ccc(C=CCS)cc1 + C → CC=Cc1ccc([N+](=O)[O-])cc1 + CS | 3.2 | 0.8 |
| O=C(Cl)C1CC1 + O → O=C(O)C1CC1 + Cl | -9.5 | -8.5 |
| O=C(Cl)C1CC1 + ClCl → O=C(Cl)C1(Cl)CC1 + Cl | -23.6 | -22.6 |
| CN=C(C)C#N + C → C#N + CN=C(C)C | 7.4 | 6.6 |
| CN=C(C)C#N + ClCl → CC(C#N)=NCCl + Cl | -26.0 | -25.5 |